Computed proton affinities of NCC(=O)OCCl (gas phase, 298.15 K, ±1.8 kJ/mol)

ion formed,atom,proton affinity (kJ/mol)
NCC(=[OH+])OCCl,O,853